Calculated reaction enthalpies from bond strengths (gas phase, 298.15 K, bond dissociation enthalpies in kJ/mol, from a machine-learned potential, ±2 kJ/mol)

CSCNC(=O)OCSC + hydrogen chloride, Cl → chloromethane, CCl + CSCNC(=O)OCS; broken C-S in CSCNC(=O)OCSC 308, Cl-H in hydrogen chloride, Cl 431; formed C-Cl in chloromethane, CCl 350, S-H in CSCNC(=O)OCS 367; ΔH 739 - 717 = 22 kJ/mol